## Computed electron affinities of radicals (gas phase, 298.15 K, ±0.5 kcal/mol)

radical: anion | electron affinity (kcal/mol)
- C[C](C=O)CCC(F)(F)F: C[C-](C=O)CCC(F)(F)F | 45.7
- [CH2]C(=O)OC1CCCC(SC)N1: [CH2-]C(=O)OC1CCCC(SC)N1 | 47.1
- C#CCN=CCC[O]: C#CCN=CCC[O-] | 51.8
- [CH2]C(=O)Oc1ccc2ccc(C(C)C)cc2n1: [CH2-]C(=O)Oc1ccc2ccc(C(C)C)cc2n1 | 55.0
- [CH2]S(=O)(=O)c1ccc(C(N)=O)o1: [CH2-]S(=O)(=O)c1ccc(C(N)=O)o1 | 64.4
- [C]#CC(C)CCC(C)(C)C: [C-]#CC(C)CCC(C)(C)C | 68.3
- [C]#CCN=CCCO: [C-]#CCN=CCCO | 77.4
- CC(C)(C)c1ncc(C([NH])=O)cn1: CC(C)(C)c1ncc(C([NH-])=O)cn1 | 79.3
- CS(=O)(=O)c1ccc(C([NH])=O)o1: CS(=O)(=O)c1ccc(C([NH-])=O)o1 | 82.1